## Conformers, computed (isolated molecules, atoms numbered as in the SMILES, hydrogens last, from a machine-learned potential, ±0.4 kJ/mol)

### CC(C)(F)CC#N

conformer: shape | ΔE (kJ/mol)
1: C1-C2-C5-C6 -64° | 0.00
2: C1-C2-C5-C6 180° | 3.71

### CN(C)[C@]1(C#N)C[C@]([C@H](O)[C@@H]2CCNCOC2)([N+](=O)[O-])CCS1

1: C1-N2-C4-C5 -169°; C7-C8-C9-O10 62°; C8-C9-O10-H33 -93°; C8-C9-C11-C12 -166°; C7-C8-N18-O19 29°; hydrogen bond O10-H···O16 1.86 Å | 0.00
2: C1-N2-C4-C5 69°; C7-C8-C9-O10 62°; C8-C9-O10-H33 -131°; C8-C9-C11-C12 -174°; C7-C8-N18-O19 -155°; hydrogen bond O10-H···N14 1.85 Å | 2.26
3: C1-N2-C4-C5 -70°; C7-C8-C9-O10 -41°; C8-C9-O10-H33 -109°; C8-C9-C11-C12 -154°; C7-C8-N18-O19 48°; N2 on C4 axial; C5 on C4 equatorial; C9 on C8 equatorial; N18 on C8 axial; hydrogen bond O10-H···O16 1.90 Å | 4.34
4: C1-N2-C4-C5 -56°; C7-C8-C9-O10 -174°; C8-C9-O10-H33 176°; C8-C9-C11-C12 -97°; C7-C8-N18-O19 48°; hydrogen bond O10-H···O16 1.96 Å | 11.17
5: C1-N2-C4-C5 -70°; C7-C8-C9-O10 -36°; C8-C9-O10-H33 -62°; C8-C9-C11-C12 -54°; C7-C8-N18-O19 -130°; N2 on C4 axial; C5 on C4 equatorial; C9 on C8 equatorial; N18 on C8 axial; hydrogen bond O10-H···O20 2.14 Å | 12.73

### CN(C)[C@]1(C#N)C[C@@]([C@H](O)[C@H]2CCNCOC2)([N+](=O)[O-])CCS1

1: C1-N2-C4-C5 -58°; C7-C8-C9-O10 -171°; C8-C9-O10-H33 -50°; C8-C9-C11-C12 83°; C7-C8-N18-O19 -10°; hydrogen bond O10-H···O20 2.07 Å | 0.00
2: C1-N2-C4-C5 -56°; C7-C8-C9-O10 44°; C8-C9-O10-H33 51°; C8-C9-C11-C12 151°; C7-C8-N18-O19 136°; N2 on C4 equatorial; C5 on C4 axial; C9 on C8 equatorial; N18 on C8 axial; hydrogen bond O10-H···O20 1.97 Å | 1.92
3: C1-N2-C4-C5 -64°; C7-C8-C9-O10 -78°; C8-C9-O10-H33 -172°; C8-C9-C11-C12 65°; C7-C8-N18-O19 145°; hydrogen bond O10-H···O16 1.92 Å | 4.56
4: C1-N2-C4-C5 -57°; C7-C8-C9-O10 -70°; C8-C9-O10-H33 156°; C8-C9-C11-C12 63°; C7-C8-N18-O19 -38° | 7.09
5: C1-N2-C4-C5 -54°; C7-C8-C9-O10 37°; C8-C9-O10-H33 56°; C8-C9-C11-C12 63°; C7-C8-N18-O19 -50°; N2 on C4 equatorial; C5 on C4 axial; C9 on C8 equatorial; N18 on C8 axial; hydrogen bond O10-H···O19 2.06 Å | 8.72